**Conformers, computed (gas phase, atoms numbered as in the SMILES, hydrogens last, ±0.4 kJ/mol)**

**CCO[C@@H]1N[C@H]2NCC[C@@H](/C=N/c3cnnc4scnc34)[C@H]2N1**

| conformer | shape | energy above the lowest (kJ/mol) |
| --- | --- | --- |
| 1 | C1-C2-O3-C4 170°; C2-O3-C4-N5 -174°; C9-C10-C11-N12 121°; C11-N12-C13-C14 138° | 0.00 |
| 2 | C1-C2-O3-C4 -179°; C2-O3-C4-N5 -67°; C9-C10-C11-N12 -128°; C11-N12-C13-C14 134°; N5 on C6 equatorial; C11 on C10 equatorial; N23 on C22 axial | 0.02 |
| 3 | C1-C2-O3-C4 88°; C2-O3-C4-N5 -163°; C9-C10-C11-N12 -142°; C11-N12-C13-C14 -133°; N5 on C6 equatorial; C11 on C10 equatorial; N23 on C22 axial | 1.36 |
| 4 | C1-C2-O3-C4 -175°; C2-O3-C4-N5 -77°; C9-C10-C11-N12 126°; C11-N12-C13-C14 135°; N5 on C6 equatorial; C11 on C10 equatorial; N23 on C22 axial | 5.87 |

**CCO[C@@H]1N[C@H]2NCC[C@@H](/C=N\c3cnnc4scnc34)[C@H]2N1**

| conformer | shape | energy above the lowest (kJ/mol) |
| --- | --- | --- |
| 1 | C1-C2-O3-C4 178°; C2-O3-C4-N5 -69°; C9-C10-C11-N12 -117°; C11-N12-C13-C14 117° | 0.00 |
| 2 | C1-C2-O3-C4 85°; C2-O3-C4-N5 -157°; C9-C10-C11-N12 175°; C11-N12-C13-C14 83° | 3.34 |
| 3 | C1-C2-O3-C4 76°; C2-O3-C4-N5 -93°; C9-C10-C11-N12 -127°; C11-N12-C13-C14 -117°; N5 on C6 equatorial; C11 on C10 equatorial; N23 on C22 axial | 3.74 |
| 4 | C1-C2-O3-C4 -86°; C2-O3-C4-N5 -88°; C9-C10-C11-N12 -105°; C11-N12-C13-C14 -101° | 6.21 |
| 5 | C1-C2-O3-C4 -176°; C2-O3-C4-N5 -128°; C9-C10-C11-N12 -149°; C11-N12-C13-C14 72°; N5 on C6 axial; C11 on C10 axial; N23 on C22 equatorial | 8.79 |

**CCO[C@@H]1NC[C@@H](CC)[C@@H]1NC(=O)c1cnc2cn[nH]c2n1**

| conformer | shape | energy above the lowest (kJ/mol) |
| --- | --- | --- |
| 1 | C1-C2-O3-C4 178°; C2-O3-C4-N5 -67°; C6-C7-C8-C9 -63°; C7-C10-N11-C12 102°; C10-N11-C12-O13 -4° | 0.00 |
| 2 | C1-C2-O3-C4 179°; C2-O3-C4-N5 -67°; C6-C7-C8-C9 -174°; C7-C10-N11-C12 111°; C10-N11-C12-O13 -7° | 2.66 |
| 3 | C1-C2-O3-C4 -80°; C2-O3-C4-N5 -65°; C6-C7-C8-C9 63°; C7-C10-N11-C12 104°; C10-N11-C12-O13 -2° | 7.76 |
| 4 | C1-C2-O3-C4 -87°; C2-O3-C4-N5 -85°; C6-C7-C8-C9 -66°; C7-C10-N11-C12 105°; C10-N11-C12-O13 -2° | 8.27 |
| 5 | C1-C2-O3-C4 99°; C2-O3-C4-N5 -69°; C6-C7-C8-C9 -63°; C7-C10-N11-C12 65°; C10-N11-C12-O13 -7° | 20.36 |

**CCO[C@@H]1NC[C@H](CC)[C@H]1NC(=O)c1cnc2cn[nH]c2n1**

| conformer | shape | energy above the lowest (kJ/mol) |
| --- | --- | --- |
| 1 | C1-C2-O3-C4 -177°; C2-O3-C4-N5 -164°; C6-C7-C8-C9 176°; C7-C10-N11-C12 -155°; C10-N11-C12-O13 4° | 0.00 |
| 2 | C1-C2-O3-C4 -178°; C2-O3-C4-N5 -164°; C6-C7-C8-C9 63°; C7-C10-N11-C12 -158°; C10-N11-C12-O13 6° | 1.12 |
| 3 | C1-C2-O3-C4 84°; C2-O3-C4-N5 -165°; C6-C7-C8-C9 175°; C7-C10-N11-C12 -158°; C10-N11-C12-O13 4° | 3.61 |
| 4 | C1-C2-O3-C4 84°; C2-O3-C4-N5 -165°; C6-C7-C8-C9 62°; C7-C10-N11-C12 -161°; C10-N11-C12-O13 5° | 4.52 |
| 5 | C1-C2-O3-C4 -78°; C2-O3-C4-N5 -149°; C6-C7-C8-C9 64°; C7-C10-N11-C12 -156°; C10-N11-C12-O13 4° | 6.49 |

**CCO[C@@H]1NC[C@@H](OC(F)(F)F)[C@H]2CC[C@@H](N(C)C)C[C@@]21C**

| conformer | shape | energy above the lowest (kJ/mol) |
| --- | --- | --- |
| 1 | C1-C2-O3-C4 -175°; C2-O3-C4-N5 -65°; C6-C7-O8-C9 -104°; C7-O8-C9-F10 -63°; C15-C16-N17-C18 -64° | 0.00 |
| 2 | C1-C2-O3-C4 -174°; C2-O3-C4-N5 -66°; C6-C7-O8-C9 -102°; C7-O8-C9-F10 177°; C15-C16-N17-C18 48° | 0.62 |
| 3 | C1-C2-O3-C4 -84°; C2-O3-C4-N5 -71°; C6-C7-O8-C9 -61°; C7-O8-C9-F10 -38°; C15-C16-N17-C18 -63° | 8.95 |
| 4 | C1-C2-O3-C4 108°; C2-O3-C4-N5 -72°; C6-C7-O8-C9 -68°; C7-O8-C9-F10 -41°; C15-C16-N17-C18 61° | 13.11 |

**CCO[C@@H]1NC[C@@H]([Si](C)(C)C)[C@@H]1OC(F)(F)F**

| conformer | shape | energy above the lowest (kJ/mol) |
| --- | --- | --- |
| 1 | C1-C2-O3-C4 172°; C2-O3-C4-N5 -153°; C6-C7-Si8-C9 -173°; C7-C12-O13-C14 147°; C12-O13-C14-F15 57° | 0.00 |
| 2 | C1-C2-O3-C4 -180°; C2-O3-C4-N5 -69°; C6-C7-Si8-C9 -48°; C7-C12-O13-C14 157°; C12-O13-C14-F15 55° | 0.81 |
| 3 | C1-C2-O3-C4 107°; C2-O3-C4-N5 -62°; C6-C7-Si8-C9 -51°; C7-C12-O13-C14 158°; C12-O13-C14-F15 54° | 7.93 |
| 4 | C1-C2-O3-C4 -180°; C2-O3-C4-N5 -72°; C6-C7-Si8-C9 64°; C7-C12-O13-C14 117°; C12-O13-C14-F15 60° | 10.70 |